Geometry (calculated, isolated molecules, Å, at the energy minimum)

**CC(=O)N[C@H]1CC[C@@H]2CCCCN[C@H]21, C11H20N2O**

Rotational constants (GHz): 1.359, 0.398, 0.328

34
CC(=O)N[C@H]1CC[C@@H]2CCCCN[C@H]21
C -3.3544 1.3214 2.9154
H -2.5224 1.9828 3.1478
H -1.1815 1.1946 1.5385
C 0.1622 -0.4801 0.0538
H 2.6706 1.0428 1.6678
O -3.8614 -0.4742 1.4206
N -1.8108 0.4626 1.2544
H 3.3128 0.4075 -1.7696
C -3.0469 0.3539 1.7976
C -1.3919 -0.3573 0.1451
H -0.9507 -1.5145 -2.2765
H 1.5127 -2.0481 -1.6864
H -2.8647 -0.1278 -1.4517
H -4.2188 1.9166 2.6299
H 3.8114 -1.2681 -1.6926
H 0.7375 0.8869 -1.4969
H -3.6222 0.7522 3.8024
H 2.3142 1.5357 0.0329
C -1.8381 0.1541 -1.2288
H 1.7384 -0.9267 -3.0135
H 2.8114 -1.3975 0.6416
C 0.5154 -0.1829 -1.4130
C 2.2488 0.6934 0.7254
H -1.8265 -1.3439 0.3023
C 3.1009 -0.4539 0.1703
H 0.7653 0.0045 1.9173
H 4.1380 -0.2709 0.4587
C -0.7928 -0.4377 -2.1626
H 0.4289 -1.5254 0.2524
C 3.0455 -0.5685 -1.3527
N 0.8348 0.4151 0.9950
C 1.6967 -0.9952 -1.9235
H -1.7705 1.2447 -1.2431
H -0.7922 0.0040 -3.1582

**CC(=O)N[C@H]1CC[C@H]2CN(C(F)F)c3nncnc3[C@H]2OC1, C13H17F2N5O2**

Rotational constants (GHz): 0.538, 0.148, 0.126

39
CC(=O)N[C@H]1CC[C@H]2CN(C(F)F)c3nncnc3[C@H]2OC1
H 1.5199 -0.4902 0.8778
C -1.2067 -1.2291 0.6040
C -0.4594 -1.3536 -1.8047
C 0.3433 -2.1188 -3.9925
H -0.2175 0.4226 2.3156
H -2.6102 0.1608 1.4005
C -1.8855 1.9136 3.5239
H -2.3184 3.1360 5.2010
H -0.9311 -1.6175 1.5874
C -1.7010 0.2049 0.8012
H 1.2355 -2.2476 -4.5912
H -1.9533 0.6804 -0.1494
O 0.6948 0.8720 -0.4580
C -0.6891 1.0606 1.5666
H -1.2458 -2.0802 -1.9976
N -1.3036 2.1403 2.3127
H -0.0162 2.6010 0.2184
H 1.2695 1.9213 1.2291
C 1.9486 -1.3399 -2.3594
F -0.3465 -3.2889 -3.9325
H -2.3271 4.0409 3.6715
C 0.3708 1.6785 0.6549
N 4.1776 -1.2909 -2.8855
H 5.4301 -0.5714 -1.4435
N 0.6570 -1.6768 -2.6937
H -0.8433 -0.3573 -2.0296
H -1.4584 3.0240 1.8606
C -0.0278 -1.4347 -0.3481
H 0.3723 -2.4395 -0.1767
F -0.4997 -1.2395 -4.6004
H -3.6570 2.9417 4.0777
C 4.4001 -0.7824 -1.6877
C -2.5817 3.0967 4.1479
N 2.9218 -1.5843 -3.2292
N 3.4711 -0.5049 -0.7555
O -1.8484 0.8209 4.0614
C 1.1190 -0.4485 -0.1381
C 2.2313 -0.7719 -1.0926
H -2.0353 -1.8482 0.2539

**CC(=O)N[C@H]1CC[C@H]2COO[C@]2(CO)C[C@H]1O, C11H19NO5**

Rotational constants (GHz): 1.063, 0.284, 0.269

36
CC(=O)N[C@H]1CC[C@H]2COO[C@]2(CO)C[C@H]1O
H -0.4986 1.1040 2.3002
O -2.0643 -2.5153 -1.0177
C 0.5410 -0.9347 -0.9180
H -4.4213 -1.9372 -2.1864
H -0.3092 0.9511 -1.4164
H -3.6395 -0.9539 -3.4396
H -0.5144 -2.4225 -0.2822
H 0.5922 -1.5851 1.6642
C 0.9456 1.6758 0.8267
H 1.5751 3.6744 1.4481
N -1.7099 -0.4401 -1.8689
H 2.3251 0.2817 2.8476
C -0.6660 0.0331 -0.9469
O 3.0769 2.2740 1.6767
H 2.6295 -1.0298 -0.5589
H 2.1047 0.4501 -1.3505
C 1.6914 2.6333 1.7492
C -1.2567 0.3580 0.4311
C -2.3651 -1.6175 -1.7998
H 2.8382 -1.0737 1.8505
C -3.5098 -1.7951 -2.7628
H -1.3328 -0.5664 0.9985
H -3.3367 -2.7005 -3.3387
C 1.8582 -0.2582 -0.5566
H -2.0741 0.2347 -2.5162
O 0.8346 -1.0001 2.3982
H -2.2754 0.7115 0.2708
O 3.1729 1.2258 0.6529
C 1.9335 0.5127 0.7579
H -1.0206 2.3647 1.1960
C 2.0276 -0.3575 2.0186
O 0.3562 -2.0400 -0.0553
H 0.6573 -1.3011 -1.9440
H 0.9511 2.1214 -0.1715
H 1.3734 2.5116 2.7866
C -0.4903 1.4113 1.2566

**CC(=O)N[C@H]1CC[C@@H]2COO[C@]2(CO)C[C@@H]1O, C11H19NO5**

Rotational constants (GHz): 0.978, 0.261, 0.230

36
CC(=O)N[C@H]1CC[C@@H]2COO[C@]2(CO)C[C@@H]1O
H -2.6314 -2.2631 4.2518
H -1.0492 1.4778 -1.4691
H 1.8334 1.8642 -0.5669
H -1.9671 -0.2056 0.1299
H 0.6546 -1.9795 -1.5276
H -1.3742 1.9776 1.0714
C -0.0572 -1.1370 0.2669
H -0.3784 2.9383 -0.7861
C 0.3013 -0.9990 -1.2136
H 3.4728 0.3902 -1.3364
H 0.4283 2.2907 -3.1963
C 1.3670 2.1168 -2.6636
C 2.7552 -0.3647 -1.0010
H -1.5192 -2.3940 0.6192
H 1.9533 3.0328 -2.6299
C -2.4751 -1.1672 2.4479
O -3.0717 -1.8303 1.6075
H 0.3009 1.4925 1.2655
H -2.2558 -0.5506 4.5238
H -0.5973 -0.7795 -1.7938
C -0.2907 1.8495 -0.7759
H 0.8475 -1.0467 0.8785
H -0.9900 0.1656 2.8490
O 2.1505 1.1670 -3.3642
H -3.8850 -1.0522 4.0239
O 1.4766 -0.0710 -3.0042
O 3.1599 -1.6566 -1.3843
H 2.7324 -0.3477 0.0886
C 1.0971 1.4979 -1.2878
N -1.4677 -0.3272 2.1159
C -2.8217 -1.2479 3.9104
C -0.5878 1.3580 0.6377
C 1.3855 0.0079 -1.5629
O -0.5622 -2.4403 0.4842
C -1.0649 -0.0867 0.7369
H 3.1303 -1.6801 -2.3454

**CC(=O)N[C@H]1CC[C@H]2Cc3cn[nH]c3[C@@H]2CC1, C13H19N3O**

Rotational constants (GHz): 1.464, 0.211, 0.193

36
CC(=O)N[C@H]1CC[C@H]2Cc3cn[nH]c3[C@@H]2CC1
C 3.9974 2.7135 -1.1099
C 1.9552 2.2939 -0.4084
O -1.5643 -3.5742 0.6612
H -3.1437 -0.9568 1.3791
H -1.6767 -0.0169 -1.2715
C 0.1378 1.3642 1.0984
H 2.3679 0.4008 -2.6816
H 1.6493 -0.4247 0.1279
H -1.4321 0.5169 2.2681
H -0.0325 1.7997 -1.0059
C 2.5979 0.3762 -1.6132
H -4.1982 -4.0524 0.7390
C -2.4727 -2.8598 1.0526
C -1.1473 -0.8377 0.6344
H 0.7256 -1.8369 -1.5195
H -0.0500 2.3743 1.4724
N -2.3545 -1.5089 1.0968
H 1.8603 4.2144 0.5116
N 2.3482 3.5269 -0.0300
H -1.5762 -1.7675 -1.2418
H -3.5989 -4.0607 2.3908
C 1.3156 0.0792 -0.7842
H 0.8907 0.9252 1.7585
C 0.3212 -0.8228 -1.5026
H 0.2392 -0.5043 -2.5449
C -3.7880 -3.4265 1.5277
C -1.1645 0.5776 1.2107
H -0.3059 -1.4051 1.0382
H -4.5137 -2.6619 1.7973
H 3.3538 -0.3936 -1.4609
C 0.7324 1.4435 -0.3047
C -1.0847 -0.8583 -0.8995
C 2.9870 1.7322 -1.1078
H 4.9828 2.6952 -1.5431
H -1.9655 1.1328 0.7098
N 3.6073 3.8023 -0.4450

**CC(=O)N[C@H]1CC[C@@H]2Cc3cn[nH]c3[C@H]2CC1, C13H19N3O**

Rotational constants (GHz): 1.224, 0.225, 0.197

36
CC(=O)N[C@H]1CC[C@@H]2Cc3cn[nH]c3[C@H]2CC1
H 1.4158 -0.8795 -3.3156
C 2.4722 -1.9806 -1.7982
H 2.8483 -0.0407 -2.7347
C -0.7186 1.6383 -0.8227
O -2.9280 0.2422 2.4826
H -3.7782 3.4016 2.2493
H -0.6997 0.0727 -2.3005
C 3.3280 -3.0918 -1.9257
N 3.1251 -3.9663 -0.9390
H -4.7462 2.0787 2.9362
C 1.7316 -2.2360 -0.6775
N 2.1349 -3.4251 -0.1896
H -0.2720 -1.5352 -0.6858
H 0.0411 -1.5582 1.6472
H 1.6298 -0.8189 1.5522
H 1.8244 -3.9184 0.6257
C 0.6266 -0.8018 1.1204
H -0.0731 2.4765 -0.5386
H -1.7435 0.0449 0.2311
H 0.3668 1.4162 -2.6455
H -3.3313 2.6683 3.7985
C 0.7148 -1.1926 -0.3543
C 0.0066 0.5728 1.3796
H -2.0675 2.8250 0.9158
C 1.1789 -0.0468 -1.3026
C 0.0112 0.7669 -1.8418
C -1.1677 0.9440 0.4628
N -2.0765 1.8493 1.1517
C -2.8937 1.4140 2.1429
H 4.0821 -3.3083 -2.6629
H -0.3470 0.5950 2.4089
H 1.8448 0.6024 -0.7248
C 2.0324 -0.6959 -2.4311
H 0.7670 1.3525 1.2861
H -1.5986 2.0653 -1.3097
C -3.7407 2.4697 2.8097